Bonds broken and formed, computed (isolated molecules, 298.15 K, bond dissociation enthalpies in kcal/mol, ±0.5 kcal/mol):

Cc1cnc(C=O)nc1 + ClCl → O=Cc1ncc(CCl)cn1 + Cl; broken C-H in Cc1cnc(C=O)nc1 89.6, Cl-Cl in ClCl 57.8; formed C-Cl in O=Cc1ncc(CCl)cn1 69.6, H-Cl in Cl 103.0; ΔH 147.4 - 172.6 = -25.2 kcal/mol

Cc1cnc(CO)nc1 + [H][H] → Cc1cnc(C)nc1 + O; broken C-O in Cc1cnc(CO)nc1 85.6, H-H in [H][H] 104.1; formed C-H in Cc1cnc(C)nc1 92.1, O-H in O 118.6; ΔH 189.7 - 210.7 = -21.0 kcal/mol

Cc1cnc(O)nc1 + Cl → CCl + Oc1ncccn1; broken C-C in Cc1cnc(O)nc1 106.4, Cl-H in Cl 103.0; formed C-Cl in CCl 83.6, C-H in Oc1ncccn1 116.0; ΔH 209.4 - 199.6 = 9.8 kcal/mol

Cc1cncnc1 + OO → Cc1cnc(O)nc1 + O; broken C-H in Cc1cncnc1 109.1, O-O in OO 50.1; formed C-O in Cc1cnc(O)nc1 117.7, H-O in O 118.6; ΔH 159.2 - 236.3 = -77.1 kcal/mol

Cc1ncc(Br)cn1 + OO → CO + Oc1ncc(Br)cn1; broken C-C in Cc1ncc(Br)cn1 103.6, O-O in OO 50.1; formed C-O in CO 91.8, C-O in Oc1ncc(Br)cn1 118.2; ΔH 153.7 - 210.0 = -56.3 kcal/mol

Cc1ncc(C=O)cn1 + ClCl → Cl + Cc1ncc(C=O)c(Cl)n1; broken H-C in Cc1ncc(C=O)cn1 106.1, Cl-Cl in ClCl 57.8; formed H-Cl in Cl 103.0, C-Cl in Cc1ncc(C=O)c(Cl)n1 90.7; ΔH 163.9 - 193.7 = -29.8 kcal/mol

Cc1ncc(F)cn1 + C → CC + Fc1cncnc1; broken C-C in Cc1ncc(F)cn1 103.8, C-H in C 104.7; formed C-C in CC 90.0, C-H in Fc1cncnc1 110.3; ΔH 208.5 - 200.3 = 8.2 kcal/mol

Cc1ncc(O)cn1 + C → Cc1cnc(C)nc1 + O; broken C-O in Cc1ncc(O)cn1 111.0, C-H in C 104.7; formed C-C in Cc1cnc(C)nc1 105.4, O-H in O 118.6; ΔH 215.7 - 224.0 = -8.3 kcal/mol